Bond strengths, calculated (isolated molecules, 298.15 K, from a machine-learned potential, ±0.02 eV)

**NC(=O)c1coc(-c2ccccc2)n1**

| bond | radicals formed | bond dissociation enthalpy (eV) |
| --- | --- | --- |
| C-N | [NH2] + O=[C]c1coc(-c2ccccc2)n1 | 4.480 |
| C-C | N[C]=O + [c]1coc(-c2ccccc2)n1 | 4.778 |
| C-C | NC(=O)c1co[c]n1 + [c]1ccccc1 | 5.573 |
| N-H | [NH]C(=O)c1coc(-c2ccccc2)n1 + [H] | 5.012 |
| C-H | NC(=O)c1[c]oc(-c2ccccc2)n1 + [H] | 5.330 |
| C-H | NC(=O)c1coc(-c2[c]cccc2)n1 + [H] | 4.940 |
| C-H | NC(=O)c1coc(-c2c[c]ccc2)n1 + [H] | 4.902 |
| C-H | NC(=O)c1coc(-c2cc[c]cc2)n1 + [H] | 4.903 |

**NC(=O)c1coc(C(N)=O)n1**

| bond | radicals formed | bond dissociation enthalpy (eV) |
| --- | --- | --- |
| C-N | [NH2] + NC(=O)c1nc([C]=O)co1 | 4.464 |
| C-C | N[C]=O + NC(=O)c1n[c]co1 | 4.744 |
| C-C | NC(=O)c1co[c]n1 + N[C]=O | 4.626 |
| C-N | NC(=O)c1coc([C]=O)n1 + [NH2] | 4.481 |
| N-H | [NH]C(=O)c1coc(C(N)=O)n1 + [H] | 4.989 |
| C-H | NC(=O)c1[c]oc(C(N)=O)n1 + [H] | 5.349 |
| N-H | [NH]C(=O)c1nc(C(N)=O)co1 + [H] | 5.016 |

**NC(=O)c1coc(C2CC2)n1**

| bond | radicals formed | bond dissociation enthalpy (eV) |
| --- | --- | --- |
| C-N | [NH2] + O=[C]c1coc(C2CC2)n1 | 4.465 |
| C-C | N[C]=O + [c]1coc(C2CC2)n1 | 4.780 |
| C-C | NC(=O)c1co[c]n1 + [CH]1CC1 | 5.359 |
| N-H | [NH]C(=O)c1coc(C2CC2)n1 + [H] | 5.025 |
| C-H | NC(=O)c1[c]oc(C2CC2)n1 + [H] | 5.327 |
| C-H | NC(=O)c1coc([C]2CC2)n1 + [H] | 4.363 |
| C-H | NC(=O)c1coc(C2[CH]C2)n1 + [H] | 4.736 |